Car of single atoms of C and N, C20N6, computed

Start (Å):
C -5.36 0.01 0.11
C -3.74 0.10 -0.00
C -2.26 0.06 0.13
C -0.61 0.10 0.01
N 0.88 -0.01 0.03
N 2.46 0.02 -0.02
C 4.14 -0.06 -0.03
C 5.19 0.25 -0.01
C 5.32 1.91 0.06
C 3.88 2.14 0.01
C 2.50 2.27 -0.05
C 1.86 3.70 -0.01
C 0.69 4.22 -0.07
N -1.01 4.31 0.04
C -2.23 3.81 -0.05
N -3.16 2.53 -0.01
C -4.25 2.17 -0.07
C -5.28 1.45 0.10
N -1.63 -1.50 -0.09
C -4.71 -1.62 -0.02
N -3.85 -2.95 0.08
C -2.48 -2.86 0.09
C 4.61 -1.64 0.08
C 1.63 -1.61 -0.01
C 2.50 -2.97 0.08
C 3.89 -2.91 0.04

Relaxed: C20N6
Energy released: 44.1 eV, ±2%